Relaxed molecules: calculated positions (Å); atoms in the order of the SMILES, hydrogens last

COn1ccnn1

12
COn1ccnn1
C -1.332 0.894 1.288
O 0.076 0.983 1.017
N 0.446 -0.008 0.162
C 0.850 0.163 -1.112
C 1.153 -1.117 -1.504
N 0.913 -1.965 -0.469
N 0.483 -1.274 0.557
H -1.561 -0.056 1.764
H -1.896 1.006 0.363
H -1.535 1.720 1.960
H 0.887 1.129 -1.576
H 1.521 -1.474 -2.448

CN(C)/C=N/C(=O)CC(F)(F)F

21
CN(C)/C=N/C(=O)CC(F)(F)F
C -2.767 -0.031 0.260
N -1.763 0.842 0.833
C -2.235 1.926 1.666
C -0.468 0.680 0.578
N -0.005 -0.265 -0.186
C 1.387 -0.247 -0.303
O 2.149 0.529 0.234
C 1.860 -1.357 -1.218
C 3.350 -1.419 -1.416
F 3.842 -0.303 -1.956
F 4.009 -1.651 -0.280
F 3.654 -2.425 -2.257
H -3.393 -0.437 1.054
H -2.267 -0.835 -0.268
H -3.397 0.528 -0.433
H -2.884 2.589 1.094
H -2.798 1.533 2.512
H -1.387 2.495 2.038
H 0.196 1.397 1.057
H 1.388 -1.238 -2.191
H 1.528 -2.312 -0.815